Effects of one substituent, calculated (gas phase, 298.15 K, from a machine-learned potential, ±0.5 kcal/mol)

Bond dissociation enthalpy:

{"substituent": "cyclopropyl", "molecule": "c1cc(C2CC2)cs1", "product": "[c]1cc(C2CC2)cs1 + [H]", "bond_dissociation_enthalpy_kcal_per_mol": 117.0}
{"substituent": "tert-butyl", "molecule": "CC(C)(C)c1ccsc1", "product": "CC(C)(C)c1c[c]sc1 + [H]", "bond_dissociation_enthalpy_kcal_per_mol": 117.4}
{"substituent": "nitro", "molecule": "O=[N+]([O-])c1ccsc1", "product": "O=[N+]([O-])c1c[c]sc1 + [H]", "bond_dissociation_enthalpy_kcal_per_mol": 118.4}
{"substituent": "ethynyl", "molecule": "C#Cc1ccsc1", "product": "C#Cc1c[c]sc1 + [H]", "bond_dissociation_enthalpy_kcal_per_mol": 118.0}
{"substituent": "mercapto", "molecule": "Sc1ccsc1", "product": "Sc1c[c]sc1 + [H]", "bond_dissociation_enthalpy_kcal_per_mol": 117.9}

{"substituent": "cyano", "molecule": "COCC(=O)CC#N", "product": "CO[CH]C(=O)CC#N + [H]", "bond_dissociation_enthalpy_kcal_per_mol": 83.6}
{"substituent": "tert-butyl", "molecule": "COCC(=O)CC(C)(C)C", "product": "CO[CH]C(=O)CC(C)(C)C + [H]", "bond_dissociation_enthalpy_kcal_per_mol": 83.6}
{"substituent": "isopropyl", "molecule": "COCC(=O)CC(C)C", "product": "CO[CH]C(=O)CC(C)C + [H]", "bond_dissociation_enthalpy_kcal_per_mol": 84.2}
{"substituent": "acetoxy", "molecule": "COCC(=O)COC(C)=O", "product": "CO[CH]C(=O)COC(C)=O + [H]", "bond_dissociation_enthalpy_kcal_per_mol": 85.7}
{"substituent": "hydroxymethyl", "molecule": "COCC(=O)CCO", "product": "CO[CH]C(=O)CCO + [H]", "bond_dissociation_enthalpy_kcal_per_mol": 83.6}

Proton affinity:

{"substituent": "methoxycarbonyl", "molecule": "COC(=O)C1CN(N)CCO1", "product": "COC(=O)C1C[NH+](N)CCO1", "proton_affinity_kcal_per_mol": 227.1}
{"substituent": "methylthio", "molecule": "CSC1CN(N)CCO1", "product": "CSC1C[NH+](N)CCO1", "proton_affinity_kcal_per_mol": 223.5}
{"substituent": "methyl", "molecule": "CC1CN(N)CCO1", "product": "CC1C[NH+](N)CCO1", "proton_affinity_kcal_per_mol": 221.5}
{"substituent": "hydroxy", "molecule": "NN1CCOC(O)C1", "product": "N[NH+]1CCOC(O)C1", "proton_affinity_kcal_per_mol": 223.0}
{"substituent": "hydroxymethyl", "molecule": "NN1CCOC(CO)C1", "product": "N[NH+]1CCOC(CO)C1", "proton_affinity_kcal_per_mol": 223.7}